# Reaction energies (computed, isolated molecules, 298.15 K, machine-learned potential, ±0.6 kcal/mol)

reaction	type	reaction enthalpy (kcal/mol)	ΔG (kcal/mol)
ON=Cc1ncon1 + ClCl = ON=Cc1noc(Cl)n1 + Cl	chlorination of the aromatic ring	-25.0	-24.5
ON=Cc1ncon1 + O[N+](=O)[O-] = O=[N+]([O-])c1nc(C=NO)no1 + O	nitration of the aromatic ring with nitric acid	-14.6	-13.5
ON=Cc1ncon1 + [H][H] = ONCc1ncon1	hydrogenation of the C=N bond	-16.5	-8.2
ON=Cc1nnc[nH]1 + ClCl = ON=Cc1nnc(Cl)[nH]1 + Cl	chlorination of the aromatic ring	-25.7	-25.3
ON=Cc1nnc[nH]1 + O[N+](=O)[O-] = O=[N+]([O-])c1nnc(C=NO)[nH]1 + O	nitration of the aromatic ring with nitric acid	-21.5	-20.3
ON=Cc1nnc[nH]1 + [H][H] = ONCc1nnc[nH]1	hydrogenation of the C=N bond	-13.3	-5.1
ON=Cc1nnc[nH]1 + C = C=NO + Cc1nnc[nH]1	exchange of groups with methane	8.1	5.5
ON=Cc1nnco1 + [H][H] = ONCc1nnco1	hydrogenation of the C=N bond	-14.9	-6.7
ON=Cc1nnco1 + ClCl = ON=Cc1nnc(Cl)o1 + Cl	chlorination of the aromatic ring	-24.3	-23.8
ON=Cc1nnco1 + O[N+](=O)[O-] = O=[N+]([O-])c1nnc(C=NO)o1 + O	nitration of the aromatic ring with nitric acid	-15.0	-13.9
ON=Cc1nnco1 + C = C=NO + Cc1nnco1	exchange of groups with methane	2.4	0.3
ON=Cc1nncs1 + [H][H] = ONCc1nncs1	hydrogenation of the C=N bond	-13.5	-4.9
ON=Cc1nncs1 + ClCl = ON=Cc1nnc(Cl)s1 + Cl	chlorination of the aromatic ring	-25.4	-24.6
ON=Cc1nncs1 + O[N+](=O)[O-] = O=[N+]([O-])c1nnc(C=NO)s1 + O	nitration of the aromatic ring with nitric acid	-19.8	-18.2
ON=Cc1nncs1 + C = C=NO + Cc1nncs1	exchange of groups with methane	5.8	3.6